Calculated electron affinities of radicals (gas phase, 298.15 K, ±0.5 kcal/mol):

radical	anion	electron affinity (kcal/mol)
OB(O)C1CCOC[N]1	OB(O)C1CCOC[N-]1	38.9
O=C([CH]F)NCC(F)(F)F	O=C([CH-]F)NCC(F)(F)F	41.9
CC(=O)NCNC(=O)N[CH]C=O	CC(=O)NCNC(=O)N[CH-]C=O	43.6
[CH2]C(=O)OC1C=CC(C(=C)C)C=C1	C=C(C)C1C=CC(OC([CH2-])=O)C=C1	44.2
[CH2]C(=O)NCNC(=O)NCC=O	[CH2-]C(=O)NCNC(=O)NCC=O	45.7
CC(C)c1cc([O])cc(C(F)(F)F)c1	CC(C)c1cc([O-])cc(C(F)(F)F)c1	63.1
CC(=O)NC[N]C(=O)NCC=O	CC(=O)NC[N-]C(=O)NCC=O	72.3
CC(=O)[N]CNC(=O)NCC=O	CC(=O)[N-]CNC(=O)NCC=O	73.8
CC(=O)NCNC(=O)[N]CC=O	CC(=O)NCNC(=O)[N-]CC=O	74.5
[O]B(O)C1CCOCN1	[O-]B(O)C1CCOCN1	75.9
O=C(CF)[N]CC(F)(F)F	O=C(CF)[N-]CC(F)(F)F	81.7